Conformers (computed, isolated molecules, atoms numbered as in the SMILES, hydrogens last, from a machine-learned potential, ±0.4 kJ/mol)

C(=N/c1ncncn1)/[C@H]1CCC[C@@H]2CSCS[C@@H]21

| conformer | shape | ΔE (kJ/mol) |
| --- | --- | --- |
| 1 | C1-N2-C3-N4 -100°; N2-C1-C9-C10 95°; C1 on C9 equatorial; C14 on C13 axial; S17 on C18 equatorial; C12 on C13 equatorial; C9 on C18 axial | 0.0 |
| 2 | C1-N2-C3-N4 -97°; N2-C1-C9-C10 91° | 21.0 |
| 3 | C1-N2-C3-N4 -90°; N2-C1-C9-C10 153° | 22.8 |
| 4 | C1-N2-C3-N4 -103°; N2-C1-C9-C10 144° | 22.9 |

C(=N\c1ncncn1)/[C@H]1CCC[C@H]2CSCS[C@H]21

| conformer | shape | ΔE (kJ/mol) |
| --- | --- | --- |
| 1 | C1-N2-C3-N4 135°; N2-C1-C9-C10 7° | 0.0 |
| 2 | C1-N2-C3-N4 -132°; N2-C1-C9-C10 139° | 1.4 |
| 3 | C1-N2-C3-N4 -48°; N2-C1-C9-C10 129° | 2.9 |
| 4 | C1-N2-C3-N4 -46°; N2-C1-C9-C10 -2° | 12.5 |
| 5 | C1-N2-C3-N4 -47°; N2-C1-C9-C10 122° | 17.1 |